Conformers, computed (gas phase, atoms numbered as in the SMILES, hydrogens last, machine-learned potential, ±0.4 kJ/mol)

**O=C(O)N(OC(F)(F)F)C1CC1**

conformer	shape	energy above the lowest (kJ/mol)
1	O1-C2-O3-H13 1°; O1-C2-N4-O5 158°; C2-N4-O5-C6 112°; N4-O5-C6-F7 65°; C2-N4-C10-C11 -148°	0.0
2	O1-C2-O3-H13 1°; O1-C2-N4-O5 19°; C2-N4-O5-C6 -106°; N4-O5-C6-F7 -64°; C2-N4-C10-C11 86°	1.3
3	O1-C2-O3-H13 173°; O1-C2-N4-O5 -163°; C2-N4-O5-C6 -116°; N4-O5-C6-F7 61°; C2-N4-C10-C11 149°; hydrogen bond O3-H···O5 1.97 Å	8.2
4	O1-C2-O3-H13 1°; O1-C2-N4-O5 18°; C2-N4-O5-C6 -109°; N4-O5-C6-F7 -62°; C2-N4-C10-C11 -84°	9.6
5	O1-C2-O3-H13 -1°; O1-C2-N4-O5 -162°; C2-N4-O5-C6 -113°; N4-O5-C6-F7 -180°; C2-N4-C10-C11 -38°	13.1

**C=C[C@@]1([N+](=O)[O-])CC[C@H](Oc2ccns2)CC1**

conformer	shape	energy above the lowest (kJ/mol)
1	C1-C2-C3-N4 -1°; C2-C3-N4-O5 89°; C8-C9-O10-C11 159°; C9-O10-C11-C12 174°; C2 on C3 equatorial; N4 on C3 axial; O10 on C9 equatorial	0.0
2	C1-C2-C3-N4 119°; C2-C3-N4-O5 80°; C8-C9-O10-C11 159°; C9-O10-C11-C12 173°; C2 on C3 equatorial; N4 on C3 axial; O10 on C9 equatorial	0.1
3	C1-C2-C3-N4 -119°; C2-C3-N4-O5 98°; C8-C9-O10-C11 162°; C9-O10-C11-C12 -4°; C2 on C3 equatorial; N4 on C3 axial; O10 on C9 equatorial	1.4
4	C1-C2-C3-N4 -118°; C2-C3-N4-O5 -79°; C8-C9-O10-C11 78°; C9-O10-C11-C12 2°; C2 on C3 equatorial; N4 on C3 axial; O10 on C9 equatorial	1.5
5	C1-C2-C3-N4 107°; C2-C3-N4-O5 -111°; C8-C9-O10-C11 162°; C9-O10-C11-C12 170°; C2 on C3 axial; N4 on C3 equatorial; O10 on C9 axial	2.8

**C=C[C@@]1([N+](=O)[O-])CC[C@@H](Oc2ccns2)CC1**

conformer	shape	energy above the lowest (kJ/mol)
1	C1-C2-C3-N4 -2°; C2-C3-N4-O5 -89°; C8-C9-O10-C11 -164°; C9-O10-C11-C12 7°; C2 on C3 equatorial; N4 on C3 axial; O10 on C9 axial	0.0
2	C1-C2-C3-N4 -121°; C2-C3-N4-O5 100°; C8-C9-O10-C11 -76°; C9-O10-C11-C12 -5°; C2 on C3 equatorial; N4 on C3 axial; O10 on C9 axial	0.1
3	C1-C2-C3-N4 -2°; C2-C3-N4-O5 -89°; C8-C9-O10-C11 -162°; C9-O10-C11-C12 -168°; C2 on C3 equatorial; N4 on C3 axial; O10 on C9 axial	0.5
4	C1-C2-C3-N4 -120°; C2-C3-N4-O5 -78°; C8-C9-O10-C11 -80°; C9-O10-C11-C12 174°; C2 on C3 equatorial; N4 on C3 axial; O10 on C9 axial	0.6

**FC(F)(F)O[C@H]1CCCC[C@H]2CCOCCC[C@@H]21**

conformer	shape	energy above the lowest (kJ/mol)
1	F1-C2-O5-C6 -57°; C2-O5-C6-C7 96°	0.0
2	F1-C2-O5-C6 58°; C2-O5-C6-C7 122°	8.0
3	F1-C2-O5-C6 63°; C2-O5-C6-C7 105°	9.3

**FC(F)(F)O[C@H]1CCCC[C@@H]2CCOCCC[C@@H]21**

conformer	shape	energy above the lowest (kJ/mol)
1	F1-C2-O5-C6 61°; C2-O5-C6-C7 99°	0.0
2	F1-C2-O5-C6 -41°; C2-O5-C6-C7 165°	3.3
3	F1-C2-O5-C6 -57°; C2-O5-C6-C7 103°	3.4

**C[C@H](CCC(F)(F)F)C1CC1**

conformer	shape	energy above the lowest (kJ/mol)
1	C1-C2-C3-C4 175°; C2-C3-C4-C5 -178°; C3-C4-C5-F6 179°; C1-C2-C9-C10 -77°	0.0
2	C1-C2-C3-C4 63°; C2-C3-C4-C5 176°; C3-C4-C5-F6 -60°; C1-C2-C9-C10 -153°	1.2
3	C1-C2-C3-C4 177°; C2-C3-C4-C5 -74°; C3-C4-C5-F6 -54°; C1-C2-C9-C10 -76°	3.0
4	C1-C2-C3-C4 -62°; C2-C3-C4-C5 -178°; C3-C4-C5-F6 -60°; C1-C2-C9-C10 -157°	3.1
5	C1-C2-C3-C4 56°; C2-C3-C4-C5 64°; C3-C4-C5-F6 -70°; C1-C2-C9-C10 -84°	3.8